# Conformers of O/N=C/c1ccnnc1, calculated (isolated molecules, atoms numbered as in the SMILES, hydrogens last, ±0.004 eV)

conformer: shape | relative energy (eV)
- 1: H10-O1-N2-C3 180°; N2-C3-C4-C5 0° | 0.000
- 2: H10-O1-N2-C3 180°; N2-C3-C4-C5 180° | 0.009

14
O/N=C/c1ccnnc1 conformer 1, 0.000 eV
O -2.52 1.29 -1.96
N -1.63 0.38 -1.39
C -0.87 0.97 -0.54
C 0.14 0.19 0.18
C 0.34 -1.17 0.02
C 1.34 -1.75 0.77
N 2.11 -1.09 1.64
N 1.93 0.22 1.80
C 0.98 0.83 1.09
H -3.03 0.75 -2.56
H -0.96 2.03 -0.35
H -0.26 -1.75 -0.67
H 1.55 -2.81 0.70
H 0.89 1.90 1.27

14
O/N=C/c1ccnnc1 conformer 2, 0.009 eV
O -1.41 0.38 3.16
N -0.60 0.68 2.07
C -0.75 -0.18 1.14
C 0.02 -0.05 -0.10
C -0.13 -0.97 -1.12
C 0.63 -0.78 -2.27
N 1.48 0.23 -2.43
N 1.62 1.13 -1.45
C 0.92 0.99 -0.33
H -1.21 1.08 3.78
H -1.44 -1.01 1.26
H -0.80 -1.81 -1.03
H 0.57 -1.46 -3.10
H 1.09 1.75 0.42